**Electron affinities of radicals (computed, gas phase, 298.15 K, ±0.5 kcal/mol)**

| radical | anion | electron affinity (kcal/mol) |
| --- | --- | --- |
| Cc1ccc(N[O])nc1 | Cc1ccc(N[O-])nc1 | 28.0 |
| Cc1ccc([N]O)nc1 | Cc1ccc([N-]O)nc1 | 38.6 |